Calculated torsional energies (isolated molecules, the rest relaxed at each angle, atoms numbered as in the SMILES, hydrogens last, machine-learned potential, ±0.004 eV)

O=C=C/C=C/C1CCC1

C2-C3-C4-C5 angle (degrees): energy (eV)
0: 0.064
60: 0.123
120: 0.178
180: 0.000
240: 0.178
300: 0.123

acetophenone, CC(=O)c1ccccc1

C1-C2-C4-C5 angle (degrees): energy (eV)
0: 0.000
60: 0.152
120: 0.155
180: 0.000
240: 0.155
300: 0.152